**Computed conformers (gas phase, atoms numbered as in the SMILES, hydrogens last, from a machine-learned potential, ±0.4 kJ/mol)**

**CNNC[C@H](C)[C@@H](N)c1noc(Cl)n1**

{"conformer": "1", "shape": "C1-N2-N3-C4 168°; N2-N3-C4-C5 179°; N3-C4-C5-C6 173°; C4-C5-C7-N8 55°; C5-C7-N8-H27 -82°", "delta_e_kj_per_mol": 0.0}
{"conformer": "2", "shape": "C1-N2-N3-C4 164°; N2-N3-C4-C5 -178°; N3-C4-C5-C6 -174°; C4-C5-C7-N8 -80°; C5-C7-N8-H27 -176°", "delta_e_kj_per_mol": 1.3}
{"conformer": "3", "shape": "C1-N2-N3-C4 162°; N2-N3-C4-C5 55°; N3-C4-C5-C6 -178°; C4-C5-C7-N8 66°; C5-C7-N8-H27 -170°", "delta_e_kj_per_mol": 2.5}
{"conformer": "4", "shape": "C1-N2-N3-C4 -166°; N2-N3-C4-C5 180°; N3-C4-C5-C6 -69°; C4-C5-C7-N8 -65°; C5-C7-N8-H27 76°", "delta_e_kj_per_mol": 5.3}
{"conformer": "5", "shape": "C1-N2-N3-C4 163°; N2-N3-C4-C5 -179°; N3-C4-C5-C6 -177°; C4-C5-C7-N8 173°; C5-C7-N8-H27 -66°", "delta_e_kj_per_mol": 7.4}

**Cc1ccc2c(c1)S[C@H](F)O[C@H]2F**

{"conformer": "1", "shape": "differs in other angles", "delta_e_kj_per_mol": 0.0}
{"conformer": "2", "shape": "differs in other angles", "delta_e_kj_per_mol": 0.2}

**Cc1ccc2c(c1)S[C@H](F)O[C@@H]2F**

{"conformer": "1", "shape": "differs in other angles", "delta_e_kj_per_mol": 0.0}
{"conformer": "2", "shape": "differs in other angles", "delta_e_kj_per_mol": 20.0}

**CC(C)(C)CNS(=O)(=O)CC#N**

{"conformer": "1", "shape": "C1-C2-C5-N6 62°; C2-C5-N6-S7 -132°; C5-N6-S7-O8 45°; N6-S7-C10-C11 -52°", "delta_e_kj_per_mol": 0.0}
{"conformer": "2", "shape": "C1-C2-C5-N6 -62°; C2-C5-N6-S7 111°; C5-N6-S7-O8 -156°; N6-S7-C10-C11 -53°", "delta_e_kj_per_mol": 0.2}
{"conformer": "3", "shape": "C1-C2-C5-N6 -179°; C2-C5-N6-S7 -162°; C5-N6-S7-O8 -148°; N6-S7-C10-C11 -57°", "delta_e_kj_per_mol": 0.9}
{"conformer": "4", "shape": "C1-C2-C5-N6 -59°; C2-C5-N6-S7 -128°; C5-N6-S7-O8 -13°; N6-S7-C10-C11 54°", "delta_e_kj_per_mol": 1.5}

**NC[C@]1(C(F)(F)F)CC[C@H](CCCc2ccccn2)C1**

{"conformer": "1", "shape": "H21-N1-C2-C3 -170°; N1-C2-C3-C4 -75°; C2-C3-C4-F5 178°; C9-C10-C11-C12 -176°; C10-C11-C12-C13 -56°", "delta_e_kj_per_mol": 0.0}
{"conformer": "2", "shape": "H21-N1-C2-C3 -170°; N1-C2-C3-C4 -74°; C2-C3-C4-F5 -61°; C9-C10-C11-C12 -177°; C10-C11-C12-C13 -73°", "delta_e_kj_per_mol": 0.6}
{"conformer": "3", "shape": "H21-N1-C2-C3 -70°; N1-C2-C3-C4 65°; C2-C3-C4-F5 -68°; C9-C10-C11-C12 62°; C10-C11-C12-C13 58°", "delta_e_kj_per_mol": 1.5}
{"conformer": "4", "shape": "H21-N1-C2-C3 54°; N1-C2-C3-C4 58°; C2-C3-C4-F5 171°; C9-C10-C11-C12 -179°; C10-C11-C12-C13 -68°", "delta_e_kj_per_mol": 1.8}
{"conformer": "5", "shape": "H21-N1-C2-C3 60°; N1-C2-C3-C4 -72°; C2-C3-C4-F5 59°; C9-C10-C11-C12 -175°; C10-C11-C12-C13 -60°", "delta_e_kj_per_mol": 3.3}

**O=C(Nc1ccccc1)c1ncnc(Cl)c1Oc1ccccc1O**

{"conformer": "1", "shape": "O1-C2-N3-C4 -1°; C2-N3-C4-C5 10°; O1-C2-C10-N11 167°; C14-C16-O17-C18 103°; C16-O17-C18-C19 -42°; hydrogen bond N3-H···N11 2.09 Å; hydrogen bond O24-H···O1 1.99 Å", "delta_e_kj_per_mol": 0.0}
{"conformer": "2", "shape": "O1-C2-N3-C4 -1°; C2-N3-C4-C5 8°; O1-C2-C10-N11 168°; C14-C16-O17-C18 101°; C16-O17-C18-C19 -43°; hydrogen bond N3-H···N11 2.08 Å; hydrogen bond O24-H···O1 1.95 Å", "delta_e_kj_per_mol": 0.0}
{"conformer": "3", "shape": "O1-C2-N3-C4 2°; C2-N3-C4-C5 -7°; O1-C2-C10-N11 -147°; C14-C16-O17-C18 -125°; C16-O17-C18-C19 -121°", "delta_e_kj_per_mol": 22.0}